Calculated conformers (gas phase, atoms numbered as in the SMILES, hydrogens last, machine-learned potential, ±0.004 eV)

**CP(C)c1ccc([S@](C)=O)[nH]1**

conformer: shape | relative energy (eV)
1: C1-P2-C4-C5 -124°; C6-C7-S8-C9 -78° | 0.000
2: C1-P2-C4-C5 50°; C6-C7-S8-C9 -81° | 0.007
3: C1-P2-C4-C5 -42°; C6-C7-S8-C9 42° | 0.132

**C1NC[C@H]2OCSC[C@@H]2O1**

1: O5 on C4 equatorial; C8 on C9 equatorial; C3 on C4 equatorial; O10 on C9 equatorial | 0.000
2: differs in other angles | 0.112
3: differs in other angles | 0.265

**N#C[C@](N)(O)CCCO**

1: C2-C3-N4-H10 177°; C2-C3-O5-H12 -57°; C2-C3-C6-C7 45°; C3-C6-C7-C8 64°; C6-C7-C8-O9 -68°; hydrogen bond O5-H···O9 1.79 Å | 0.000
2: C2-C3-N4-H10 -175°; C2-C3-O5-H12 177°; C2-C3-C6-C7 -168°; C3-C6-C7-C8 -67°; C6-C7-C8-O9 73°; hydrogen bond O5-H···O9 1.85 Å | 0.101
3: C2-C3-N4-H10 -70°; C2-C3-O5-H12 -118°; C2-C3-C6-C7 47°; C3-C6-C7-C8 52°; C6-C7-C8-O9 47°; hydrogen bond O5-H···O9 1.89 Å | 0.131
4: C2-C3-N4-H10 56°; C2-C3-O5-H12 71°; C2-C3-C6-C7 -75°; C3-C6-C7-C8 58°; C6-C7-C8-O9 -80°; hydrogen bond N4-H···O9 2.20 Å | 0.137
5: C2-C3-N4-H10 170°; C2-C3-O5-H12 68°; C2-C3-C6-C7 -163°; C3-C6-C7-C8 -64°; C6-C7-C8-O9 73°; hydrogen bond O9-H···O5 1.96 Å | 0.139

**COC(=O)CNc1csnc1N**

1: C1-O2-C3-O4 1°; O2-C3-C5-N6 -167°; C3-C5-N6-C7 -164°; C5-N6-C7-C8 -10°; N10-C11-N12-H20 -141° | 0.000
2: C1-O2-C3-O4 -1°; O2-C3-C5-N6 168°; C3-C5-N6-C7 -72°; C5-N6-C7-C8 -72°; N10-C11-N12-H20 133°; hydrogen bond N12-H···O4 2.14 Å | 0.005
3: C1-O2-C3-O4 -3°; O2-C3-C5-N6 -40°; C3-C5-N6-C7 -60°; C5-N6-C7-C8 -9°; N10-C11-N12-H20 -139° | 0.028
4: C1-O2-C3-O4 0°; O2-C3-C5-N6 -24°; C3-C5-N6-C7 173°; C5-N6-C7-C8 9°; N10-C11-N12-H20 12° | 0.074

**CC(=O)OCC([SiH3])=S**

1: C1-C2-O4-C5 180°; C2-O4-C5-C6 -79°; O4-C5-C6-Si7 -19° | 0.000
2: C1-C2-O4-C5 178°; C2-O4-C5-C6 -101°; O4-C5-C6-Si7 6° | 0.015
3: C1-C2-O4-C5 -179°; C2-O4-C5-C6 154°; O4-C5-C6-Si7 -24° | 0.018
4: C1-C2-O4-C5 -180°; C2-O4-C5-C6 -63°; O4-C5-C6-Si7 110° | 0.065

**COC[C@]1(OC)CC[C@H]2NCC[C@@H]2C1**

1: C1-O2-C3-C4 178°; O2-C3-C4-O5 -78°; C3-C4-O5-C6 74°; C3 on C4 equatorial; O5 on C4 axial; N10 on C9 equatorial; C12 on C13 equatorial | 0.000
2: C1-O2-C3-C4 -179°; O2-C3-C4-O5 -177°; C3-C4-O5-C6 -77°; C3 on C4 equatorial; O5 on C4 axial; N10 on C9 equatorial; C12 on C13 equatorial | 0.001
3: C1-O2-C3-C4 -180°; O2-C3-C4-O5 -79°; C3-C4-O5-C6 73°; C3 on C4 equatorial; O5 on C4 axial; N10 on C9 equatorial; C12 on C13 equatorial | 0.009
4: C1-O2-C3-C4 -177°; O2-C3-C4-O5 76°; C3-C4-O5-C6 -76°; C3 on C4 equatorial; O5 on C4 axial; N10 on C9 equatorial; C12 on C13 equatorial | 0.009
5: C1-O2-C3-C4 86°; O2-C3-C4-O5 -64°; C3-C4-O5-C6 -71°; C3 on C4 equatorial; O5 on C4 axial; N10 on C9 equatorial; C12 on C13 equatorial | 0.049